**Reaction enthalpies from bond strengths, calculated (isolated molecules, 298.15 K, bond dissociation enthalpies in kJ/mol, from a machine-learned potential, ±2 kJ/mol)**

CC(=O)CS(=O)(=O)NCBr + O → OCBr + CC(=O)CS(N)(=O)=O
Broken: C-N in CC(=O)CS(=O)(=O)NCBr 371.7, O-H in O 496.4
Formed: C-O in OCBr 397.4, N-H in CC(=O)CS(N)(=O)=O 453.5
ΔH = 868.1 - 850.9 = 17.2 kJ/mol